# Geometry and vibrations, computed (gas phase, Å, at the energy minimum)

## O=C(N[C@@H]1C[C@@H]2CCCC[C@H]2N1)[C@@H]1C[C@H]2NCCC[C@@H]2CN1, C17H30N4O

52
C17H30N4O
O 0.569 -0.148 -2.640
C -0.102 -0.403 -1.650
N 0.130 -1.462 -0.848
C 1.172 -2.439 -1.161
C 1.172 -3.548 -0.083
C 2.546 -3.422 0.581
C 2.697 -3.735 2.057
C 4.145 -3.445 2.467
C 4.587 -2.026 2.097
C 4.366 -1.709 0.615
C 2.914 -1.976 0.288
N 2.518 -1.883 -1.106
C -1.289 0.463 -1.252
C -1.036 1.940 -1.579
C -1.946 2.845 -0.744
N -2.094 4.132 -1.412
C -3.040 5.014 -0.738
C -4.406 4.376 -0.503
C -4.241 3.073 0.268
C -3.269 2.137 -0.440
C -3.002 0.867 0.387
N -1.687 0.255 0.140
H -0.496 -1.577 -0.067
H 0.980 -2.809 -2.167
H 1.002 -4.530 -0.517
H 0.377 -3.367 0.644
H 3.257 -4.036 0.020
H 2.444 -4.774 2.272
H 2.012 -3.108 2.637
H 4.798 -4.162 1.963
H 4.273 -3.602 3.539
H 4.020 -1.310 2.699
H 5.637 -1.890 2.357
H 4.992 -2.347 -0.013
H 4.636 -0.673 0.404
H 2.293 -1.329 0.935
H 2.540 -0.955 -1.508
H -2.122 0.098 -1.863
H -1.221 2.113 -2.640
H 0.010 2.193 -1.407
H -1.463 3.055 0.219
H -2.404 3.971 -2.364
H -2.603 5.292 0.225
H -3.131 5.928 -1.324
H -5.057 5.065 0.039
H -4.880 4.177 -1.469
H -5.204 2.578 0.416
H -3.845 3.298 1.265
H -3.711 1.853 -1.404
H -3.775 0.124 0.183
H -3.059 1.105 1.451
H -1.002 0.712 0.732

Harmonic vibrations (cm^-1): 15, 20, 39, 56, 77, 98, 125, 135, 176, 192, 206, 216, 224, 287, 309, 318, 334, 341, 348, 376, 413, 434, 444, 451, 463, 485, 499, 521, 552, 565, 571, 597, 618, 689, 730, 739, 789, 800, 822, 839, 847, 855, 858, 872, 881, 894, 907, 914, 926, 939, 941, 957, 977, 998, 1011, 1025, 1047, 1062, 1069, 1073, 1076, 1088, 1097, 1113, 1120, 1128, 1137, 1147, 1159, 1168, 1168, 1173, 1174, 1189, 1210, 1216, 1234, 1247, 1251, 1262, 1268, 1279, 1293, 1293, 1310, 1325, 1329, 1333, 1335, 1343, 1350, 1356, 1368, 1369, 1373, 1374, 1380, 1382, 1387, 1391, 1395, 1399, 1407, 1408, 1417, 1447, 1483, 1484, 1488, 1490, 1492, 1492, 1496, 1498, 1499, 1503, 1504, 1507, 1539, 1727, 2894, 2973, 2991, 3007, 3012, 3019, 3019, 3024, 3024, 3025, 3026, 3032, 3032, 3043, 3051, 3061, 3070, 3075, 3076, 3077, 3080, 3084, 3084, 3090, 3100, 3116, 3490, 3496, 3544, 3594
Zero-point energy: 1244.4 kJ/mol
Entropy at 298.15 K (vibrations below 60 cm^-1 counted as 60): 598.2 J/(mol K)
Rotational constants (GHz): 0.658, 0.105, 0.104

## N#C[C@@]1(N[C@@]23C[C@@H]4SCC[C@@H]4CC[C@@H]2CCCS3)CCCO1, C17H26N2OS2

48
C17H26N2OS2
N 0.315 3.378 3.443
C 0.605 2.526 2.717
C 1.003 1.413 1.805
N 0.074 1.470 0.720
C 0.134 0.628 -0.477
C 0.653 -0.800 -0.232
C -0.386 -1.720 0.398
S 0.475 -3.140 1.154
C -0.920 -4.241 0.836
C -1.407 -3.823 -0.540
C -1.461 -2.289 -0.582
C -1.302 -1.799 -2.018
C -1.534 -0.296 -2.241
C -1.305 0.632 -1.046
C -1.799 2.051 -1.376
C -0.946 2.806 -2.392
C 0.492 2.954 -1.925
S 1.287 1.347 -1.713
C 2.490 1.558 1.470
C 3.141 0.965 2.713
C 2.202 -0.191 3.043
O 0.907 0.200 2.560
H -0.866 1.508 1.085
H 1.001 -1.222 -1.174
H 1.525 -0.752 0.415
H -0.874 -1.182 1.211
H -1.688 -4.103 1.597
H -0.571 -5.271 0.872
H -2.381 -4.255 -0.777
H -0.692 -4.177 -1.285
H -2.439 -1.974 -0.208
H -0.313 -2.091 -2.373
H -2.007 -2.352 -2.643
H -0.927 0.037 -3.083
H -2.577 -0.147 -2.533
H -1.941 0.263 -0.231
H -2.821 1.969 -1.749
H -1.850 2.649 -0.464
H -0.961 2.301 -3.359
H -1.376 3.799 -2.540
H 0.543 3.494 -0.979
H 1.099 3.483 -2.659
H 2.718 0.975 0.583
H 2.755 2.593 1.273
H 4.161 0.632 2.538
H 3.148 1.694 3.523
H 2.125 -0.392 4.109
H 2.492 -1.111 2.532

Harmonic vibrations (cm^-1): 29, 49, 54, 81, 86, 102, 119, 141, 154, 179, 196, 205, 212, 222, 239, 243, 264, 310, 329, 353, 373, 403, 414, 431, 454, 467, 482, 507, 527, 535, 562, 577, 605, 616, 621, 674, 702, 711, 717, 740, 759, 822, 830, 832, 865, 868, 877, 888, 897, 921, 934, 938, 942, 968, 979, 987, 1004, 1020, 1029, 1035, 1057, 1071, 1075, 1088, 1096, 1116, 1130, 1140, 1157, 1162, 1188, 1196, 1206, 1210, 1216, 1220, 1239, 1250, 1257, 1272, 1279, 1280, 1296, 1299, 1311, 1314, 1334, 1342, 1347, 1355, 1362, 1366, 1376, 1386, 1390, 1391, 1393, 1399, 1415, 1464, 1478, 1482, 1486, 1491, 1492, 1493, 1497, 1506, 1526, 1541, 1543, 2280, 2991, 3019, 3029, 3033, 3036, 3036, 3041, 3043, 3051, 3052, 3066, 3068, 3070, 3074, 3086, 3087, 3089, 3096, 3100, 3109, 3112, 3124, 3130, 3133, 3159, 3552
Zero-point energy: 1093.0 kJ/mol
Entropy at 298.15 K (vibrations below 60 cm^-1 counted as 60): 612.0 J/(mol K)
Rotational constants (GHz): 0.304, 0.244, 0.162

## N#C[C@@]1(N[C@@]23C[C@H]4SCC[C@H]4CC[C@@H]2CCCS3)CCCO1, C17H26N2OS2

48
C17H26N2OS2
N 0.800 -4.981 -1.020
C 0.535 -3.861 -1.129
C 0.187 -2.419 -1.305
N 0.251 -1.859 0.008
C 0.219 -0.427 0.325
C -0.818 0.335 -0.522
C -0.657 1.842 -0.701
S -2.149 2.453 -1.593
C -2.444 3.835 -0.453
C -1.102 4.070 0.220
C -0.525 2.698 0.566
C -1.189 2.056 1.781
C -0.289 1.022 2.457
C -0.142 -0.370 1.832
C 0.832 -1.193 2.695
C 2.293 -0.758 2.588
C 2.812 -0.805 1.160
S 1.889 0.296 0.063
C 1.095 -1.819 -2.381
C 0.436 -2.338 -3.652
C -1.046 -2.245 -3.300
O -1.127 -2.375 -1.872
H -0.365 -2.375 0.621
H -1.798 0.120 -0.092
H -0.847 -0.103 -1.515
H 0.199 2.038 -1.349
H -2.785 4.695 -1.025
H -3.214 3.565 0.268
H -1.199 4.697 1.108
H -0.436 4.576 -0.482
H 0.538 2.805 0.792
H -1.388 2.841 2.514
H -2.160 1.626 1.519
H 0.700 1.471 2.569
H -0.662 0.846 3.468
H -1.128 -0.850 1.896
H 0.770 -2.250 2.433
H 0.509 -1.112 3.735
H 2.901 -1.424 3.205
H 2.425 0.250 2.983
H 3.845 -0.464 1.103
H 2.757 -1.817 0.760
H 2.131 -2.121 -2.254
H 1.046 -0.736 -2.327
H 0.722 -3.374 -3.833
H 0.690 -1.751 -4.530
H -1.644 -3.032 -3.755
H -1.468 -1.276 -3.576

Harmonic vibrations (cm^-1): 37, 42, 58, 76, 79, 100, 132, 144, 149, 166, 181, 212, 217, 222, 240, 274, 288, 305, 323, 341, 349, 389, 410, 428, 448, 459, 484, 500, 529, 530, 567, 597, 612, 624, 640, 650, 697, 710, 711, 743, 749, 796, 828, 845, 864, 869, 879, 893, 900, 921, 935, 941, 950, 968, 980, 984, 1003, 1016, 1040, 1056, 1063, 1072, 1074, 1083, 1091, 1107, 1117, 1124, 1148, 1161, 1176, 1190, 1196, 1214, 1216, 1221, 1224, 1243, 1260, 1267, 1276, 1295, 1297, 1298, 1313, 1325, 1334, 1343, 1354, 1356, 1359, 1367, 1377, 1385, 1390, 1395, 1402, 1412, 1416, 1463, 1471, 1486, 1488, 1490, 1491, 1498, 1502, 1504, 1507, 1538, 1539, 2279, 2975, 3021, 3029, 3034, 3035, 3039, 3046, 3047, 3056, 3056, 3059, 3063, 3067, 3071, 3074, 3083, 3090, 3093, 3101, 3105, 3115, 3124, 3132, 3136, 3160, 3549
Zero-point energy: 1092.4 kJ/mol
Entropy at 298.15 K (vibrations below 60 cm^-1 counted as 60): 613.4 J/(mol K)
Rotational constants (GHz): 0.350, 0.210, 0.154

## N#C[C@@]1(N[C@]23C[C@@H]4SCC[C@@H]4CC[C@@H]2CCCS3)CCCO1, C17H26N2OS2

48
C17H26N2OS2
N -0.047 3.328 -3.139
C -0.218 2.875 -2.088
C -0.277 2.465 -0.656
N 0.470 1.263 -0.344
C 0.043 -0.059 -0.808
C -1.210 -0.511 -0.007
C -1.246 -1.991 0.352
S -2.959 -2.428 0.839
C -2.425 -3.418 2.253
C -1.181 -2.709 2.751
C -0.311 -2.400 1.531
C 0.741 -1.350 1.880
C 1.783 -1.102 0.796
C 1.247 -1.016 -0.636
C 2.414 -0.722 -1.586
C 2.067 -0.881 -3.059
C 0.979 0.087 -3.481
S -0.548 -0.150 -2.548
C 0.275 3.631 0.214
C -0.962 4.121 0.967
C -1.831 2.878 0.975
O -1.635 2.316 -0.323
H 1.448 1.422 -0.551
H -1.277 0.078 0.904
H -2.101 -0.259 -0.584
H -1.015 -2.581 -0.533
H -3.229 -3.438 2.985
H -2.205 -4.440 1.943
H -1.474 -1.772 3.232
H -0.631 -3.306 3.481
H 0.198 -3.324 1.238
H 1.255 -1.670 2.790
H 0.240 -0.415 2.132
H 2.511 -1.919 0.806
H 2.341 -0.194 1.037
H 0.873 -2.003 -0.915
H 3.227 -1.404 -1.327
H 2.811 0.285 -1.414
H 2.958 -0.709 -3.666
H 1.735 -1.905 -3.246
H 1.312 1.121 -3.380
H 0.693 -0.058 -4.522
H 1.015 3.220 0.899
H 0.738 4.405 -0.392
H -1.461 4.914 0.411
H -0.728 4.485 1.964
H -2.895 3.067 1.082
H -1.508 2.172 1.746

Harmonic vibrations (cm^-1): 23, 25, 52, 65, 90, 108, 127, 135, 165, 174, 192, 200, 218, 232, 256, 271, 280, 311, 323, 330, 375, 394, 415, 447, 463, 490, 502, 512, 518, 525, 545, 566, 587, 599, 629, 697, 708, 716, 721, 748, 781, 802, 823, 844, 866, 878, 883, 902, 906, 918, 940, 949, 967, 986, 997, 1009, 1013, 1022, 1030, 1047, 1059, 1070, 1087, 1100, 1100, 1110, 1128, 1144, 1151, 1153, 1170, 1182, 1185, 1204, 1220, 1224, 1231, 1237, 1252, 1261, 1277, 1285, 1288, 1298, 1307, 1322, 1329, 1337, 1347, 1350, 1362, 1369, 1379, 1385, 1388, 1390, 1391, 1398, 1403, 1474, 1478, 1482, 1483, 1487, 1488, 1490, 1494, 1502, 1510, 1518, 1525, 2268, 2998, 3011, 3017, 3018, 3029, 3032, 3038, 3050, 3053, 3054, 3058, 3062, 3068, 3075, 3077, 3078, 3079, 3082, 3087, 3110, 3122, 3125, 3128, 3137, 3146, 3533
Zero-point energy: 1092.4 kJ/mol
Entropy at 298.15 K (vibrations below 60 cm^-1 counted as 60): 610.7 J/(mol K)
Rotational constants (GHz): 0.340, 0.204, 0.167